## Reaction enthalpies from bond strengths (calculated, gas phase, 298.15 K, bond dissociation enthalpies in kJ/mol, machine-learned potential, ±2 kJ/mol)

C=Cc1c[nH]c(C#N)n1 + ClCl (chlorine) → C=Cc1nc(C#N)[nH]c1Cl + Cl (hydrogen chloride); broken C-H in C=Cc1c[nH]c(C#N)n1 505, Cl-Cl in ClCl (chlorine) 242; formed C-Cl in C=Cc1nc(C#N)[nH]c1Cl 423, H-Cl in Cl (hydrogen chloride) 431; ΔH 747 - 854 = -107 kJ/mol

C=Cc1c[nH]c(C(C)C)n1 + OO (hydrogen peroxide) → C=Cc1c[nH]c(C(C)O)n1 + CO (methanol); broken C-C in C=Cc1c[nH]c(C(C)C)n1 319, O-O in OO (hydrogen peroxide) 210; formed C-O in C=Cc1c[nH]c(C(C)O)n1 350, C-O in CO (methanol) 384; ΔH 529 - 734 = -205 kJ/mol